## Conformers, computed (gas phase, atoms numbered as in the SMILES, hydrogens last, from a machine-learned potential, ±0.1 kcal/mol)

### CC#CC[C@@H](OC(C)=O)OC(F)(F)F

conformer: shape | energy above the lowest (kcal/mol)
1: C3-C4-C5-O6 64°; C4-C5-O6-C7 -127°; C5-O6-C7-C8 -177°; C4-C5-O10-C11 156°; C5-O10-C11-F12 60° | 0.00
2: C3-C4-C5-O6 177°; C4-C5-O6-C7 -92°; C5-O6-C7-C8 -176°; C4-C5-O10-C11 148°; C5-O10-C11-F12 -64° | 0.63
3: C3-C4-C5-O6 67°; C4-C5-O6-C7 -152°; C5-O6-C7-C8 -178°; C4-C5-O10-C11 104°; C5-O10-C11-F12 63° | 1.07
4: C3-C4-C5-O6 -57°; C4-C5-O6-C7 -86°; C5-O6-C7-C8 -177°; C4-C5-O10-C11 149°; C5-O10-C11-F12 -65° | 1.50
5: C3-C4-C5-O6 67°; C4-C5-O6-C7 -149°; C5-O6-C7-C8 -179°; C4-C5-O10-C11 -46°; C5-O10-C11-F12 -45° | 2.53

### CC(=O)N1C[C@@H](C(C)C)CC1=O

1: C1-C2-N4-C5 178°; C5-C6-C7-C8 178° | 0.00
2: C1-C2-N4-C5 -179°; C5-C6-C7-C8 55° | 0.88
3: C1-C2-N4-C5 -180°; C5-C6-C7-C8 -171° | 1.50
4: C1-C2-N4-C5 179°; C5-C6-C7-C8 -63° | 1.61